# Deprotonation enthalpy by substituent, calculated (isolated molecules, 298.15 K, ±0.5 kcal/mol)

{"substituent": "4-cyanophenyl", "molecule": "N#Cc1ccc(CC(C=O)C(=O)O)cc1", "product": "N#Cc1ccc(C[C-](C=O)C(=O)O)cc1", "deprotonation_enthalpy_kcal_per_mol": 317.3}
{"substituent": "4-fluorophenyl", "molecule": "O=CC(Cc1ccc(F)cc1)C(=O)O", "product": "O=C[C-](Cc1ccc(F)cc1)C(=O)O", "deprotonation_enthalpy_kcal_per_mol": 322.2}
{"substituent": "chloromethyl", "molecule": "O=CC(CCCl)C(=O)O", "product": "O=C[C-](CCCl)C(=O)O", "deprotonation_enthalpy_kcal_per_mol": 323.2}
{"substituent": "propargyl", "molecule": "C#CCCC(C=O)C(=O)O", "product": "C#CCC[C-](C=O)C(=O)O", "deprotonation_enthalpy_kcal_per_mol": 323.5}
{"substituent": "dihydroxyboryl", "molecule": "O=CC(CB(O)O)C(=O)O", "product": "O=C[C-](CB(O)O)C(=O)O", "deprotonation_enthalpy_kcal_per_mol": 324.9}
{"substituent": "isopropyl", "molecule": "CC(C)CC(C=O)C(=O)O", "product": "CC(C)C[C-](C=O)C(=O)O", "deprotonation_enthalpy_kcal_per_mol": 325.5}
{"substituent": "propynyl", "molecule": "CC#CCC(C=O)C(=O)O", "product": "CC#CC[C-](C=O)C(=O)O", "deprotonation_enthalpy_kcal_per_mol": 326.3}
{"substituent": "H", "molecule": "CC(C=O)C(=O)O", "product": "C[C-](C=O)C(=O)O", "deprotonation_enthalpy_kcal_per_mol": 328.3}